Conformers (calculated, gas phase, atoms numbered as in the SMILES, hydrogens last, from a machine-learned potential, ±0.4 kJ/mol):

**O=S(=O)(c1ccccc1)[C@@H]1CCN[C@H]2CCCS[C@@H]2C1**

{"conformer": "1", "shape": "O1-S2-C4-C5 22°; O1-S2-C10-C11 -45°; N13 on C14 equatorial; C20 on C19 equatorial", "relative_energy_kj_per_mol": 0.00}
{"conformer": "2", "shape": "O1-S2-C4-C5 16°; O1-S2-C10-C11 68°; N13 on C14 equatorial; C20 on C19 equatorial", "relative_energy_kj_per_mol": 5.45}
{"conformer": "3", "shape": "O1-S2-C4-C5 37°; O1-S2-C10-C11 -178°; N13 on C14 equatorial; C20 on C19 equatorial", "relative_energy_kj_per_mol": 8.31}
{"conformer": "4", "shape": "O1-S2-C4-C5 -156°; O1-S2-C10-C11 -47°; N13 on C14 equatorial; C20 on C19 equatorial", "relative_energy_kj_per_mol": 9.24}
{"conformer": "5", "shape": "O1-S2-C4-C5 -165°; O1-S2-C10-C11 76°; N13 on C14 equatorial; C20 on C19 equatorial", "relative_energy_kj_per_mol": 9.72}

**O=S(=O)(c1ccccc1)[C@@H]1CCN[C@H]2CCCS[C@H]2C1**

{"conformer": "1", "shape": "O1-S2-C4-C5 141°; O1-S2-C10-C11 -61°; N13 on C14 axial; C20 on C19 equatorial", "relative_energy_kj_per_mol": 0.00}
{"conformer": "2", "shape": "O1-S2-C4-C5 170°; O1-S2-C10-C11 50°; N13 on C14 axial; C20 on C19 equatorial", "relative_energy_kj_per_mol": 2.62}
{"conformer": "3", "shape": "O1-S2-C4-C5 157°; O1-S2-C10-C11 178°; N13 on C14 axial; C20 on C19 equatorial", "relative_energy_kj_per_mol": 3.19}
{"conformer": "4", "shape": "O1-S2-C4-C5 169°; O1-S2-C10-C11 51°; N13 on C14 axial; C20 on C19 equatorial", "relative_energy_kj_per_mol": 5.74}
{"conformer": "5", "shape": "O1-S2-C4-C5 -26°; O1-S2-C10-C11 175°; N13 on C14 axial; C20 on C19 equatorial", "relative_energy_kj_per_mol": 6.39}